Bond strengths of CC(=O)Oc1nc(N(C)C)cs1 (computed, gas phase, 298.15 K, from a machine-learned potential, ±0.5 kcal/mol):

{"bond": "C-O", "radicals_formed": "acetyl radical, C[C]=O + CN(C)c1csc([O])n1", "bond_dissociation_enthalpy_kcal_per_mol": 56.5}
{"bond": "C-N", "radicals_formed": "C[N]c1csc(OC(C)=O)n1 + methyl radical, [CH3]", "bond_dissociation_enthalpy_kcal_per_mol": 71.0}
{"bond": "C-H", "radicals_formed": "[CH2]N(C)c1csc(OC(C)=O)n1 + hydrogen atom, [H]", "bond_dissociation_enthalpy_kcal_per_mol": 91.9}
{"bond": "C-C", "radicals_formed": "methyl radical, [CH3] + CN(C)c1csc(O[C]=O)n1", "bond_dissociation_enthalpy_kcal_per_mol": 95.2}
{"bond": "C-O", "radicals_formed": "CC([O])=O + CN(C)c1cs[c]n1", "bond_dissociation_enthalpy_kcal_per_mol": 98.9}
{"bond": "C-H", "radicals_formed": "[CH2]C(=O)Oc1nc(N(C)C)cs1 + hydrogen atom, [H]", "bond_dissociation_enthalpy_kcal_per_mol": 100.1}
{"bond": "C-N", "radicals_formed": "CC(=O)Oc1n[c]cs1 + C[N]C", "bond_dissociation_enthalpy_kcal_per_mol": 102.0}
{"bond": "C-H", "radicals_formed": "CC(=O)Oc1nc(N(C)C)[c]s1 + hydrogen atom, [H]", "bond_dissociation_enthalpy_kcal_per_mol": 110.8}